Bond lengths and angles (computed, isolated molecules, atoms numbered as in the SMILES, hydrogens last)

C[C@H]1[C@@H](Cc2ccnnn2)NCC[C@@H]1P(C)C

bond: length (Å)
C1-C2: 1.524
C2-C3: 1.540
C3-C4: 1.537
C4-C5: 1.494
C5:C6: 1.385
C6:C7: 1.377
C7:N8: 1.338
N8:N9: 1.319
N9:N10: 1.323
C3-N11: 1.462
N11-C12: 1.458
C12-C13: 1.525
C13-C14: 1.532
C14-P15: 1.865
P15-C16: 1.840
P15-C17: 1.841
C14-C2: 1.538
N10:C5: 1.340

angle: value (degrees)
C1-C2-C3: 111.6
C1-C2-C14: 114.2
C3-C2-C14: 111.7
C2-C3-C4: 113.6
C2-C3-N11: 113.2
C4-C3-N11: 109.3
C3-C4-C5: 110.1
C4-C5-C6: 123.7
C4-C5-N10: 115.7
C6-C5-N10: 120.6
C5-C6-C7: 115.7
C6-C7-N8: 122.3
C7-N8-N9: 119.2
N8-N9-N10: 121.6

C[C@@H]1[C@@H](Cc2ccnnn2)NCC[C@H]1P(C)C

bond: length (Å)
C1-C2: 1.527
C2-C3: 1.543
C3-C4: 1.536
C4-C5: 1.499
C5:C6: 1.386
C6:C7: 1.378
C7:N8: 1.337
N8:N9: 1.320
N9:N10: 1.321
C3-N11: 1.456
N11-C12: 1.453
C12-C13: 1.524
C13-C14: 1.528
C14-P15: 1.867
P15-C16: 1.839
P15-C17: 1.837
C14-C2: 1.542
N10:C5: 1.343

angle: value (degrees)
C1-C2-C3: 110.0
C1-C2-C14: 112.2
C3-C2-C14: 109.9
C2-C3-C4: 113.0
C2-C3-N11: 115.1
C4-C3-N11: 108.8
C3-C4-C5: 114.5
C4-C5-C6: 122.9
C4-C5-N10: 117.1
C6-C5-N10: 120.0
C5-C6-C7: 116.1
C6-C7-N8: 122.3
C7-N8-N9: 119.1
N8-N9-N10: 121.7

C[C@H]1[C@H](Cl)[C@H](C(=O)Oc2cnn[nH]2)C[C@@H]2CC[C@@H]21

bond: length (Å)
C1-C2: 1.531
C2-C3: 1.531
C3-Cl4: 1.803
C3-C5: 1.532
C5-C6: 1.507
C6=O7: 1.199
C6-O8: 1.363
O8-C9: 1.362
C9:C10: 1.368
C10:N11: 1.360
N11:N12: 1.301
N12:N13: 1.345
C5-C14: 1.521
C14-C15: 1.524
C15-C16: 1.546
C16-C17: 1.548
C17-C18: 1.547
C18-C2: 1.524
N13:C9: 1.347
C18-C15: 1.551

angle: value (degrees)
C1-C2-C3: 108.5
C1-C2-C18: 109.7
C3-C2-C18: 113.7
C2-C3-Cl4: 111.7
C2-C3-C5: 112.5
Cl4-C3-C5: 109.3
C3-C5-C6: 110.8
C3-C5-C14: 111.8
C6-C5-C14: 111.3
C5-C6-O7: 126.2
C5-C6-O8: 110.2
O7-C6-O8: 123.6
C6-O8-C9: 120.6
O8-C9-C10: 127.4

C[C@H]1[C@H](Cl)[C@@H](C(=O)Oc2cnn[nH]2)C[C@H]2CC[C@H]21

bond: length (Å)
C1-C2: 1.522
C2-C3: 1.523
C3-Cl4: 1.800
C3-C5: 1.524
C5-C6: 1.504
C6=O7: 1.202
C6-O8: 1.357
O8-C9: 1.363
C9:C10: 1.368
C10:N11: 1.360
N11:N12: 1.302
N12:N13: 1.345
C5-C14: 1.533
C14-C15: 1.524
C15-C16: 1.546
C16-C17: 1.547
C17-C18: 1.548
C18-C2: 1.524
N13:C9: 1.347
C18-C15: 1.547

angle: value (degrees)
C1-C2-C3: 112.2
C1-C2-C18: 110.5
C3-C2-C18: 111.1
C2-C3-Cl4: 109.9
C2-C3-C5: 112.1
Cl4-C3-C5: 108.6
C3-C5-C6: 109.5
C3-C5-C14: 109.1
C6-C5-C14: 108.6
C5-C6-O7: 124.7
C5-C6-O8: 111.3
O7-C6-O8: 123.9
C6-O8-C9: 120.4
O8-C9-C10: 127.4

C[C@H]1[C@H](Cl)[C@@H](C(=O)Oc2cnn[nH]2)C[C@@H]2CC[C@@H]21

bond: length (Å)
C1-C2: 1.522
C2-C3: 1.522
C3-Cl4: 1.800
C3-C5: 1.525
C5-C6: 1.505
C6=O7: 1.202
C6-O8: 1.358
O8-C9: 1.363
C9:C10: 1.368
C10:N11: 1.360
N11:N12: 1.302
N12:N13: 1.345
C5-C14: 1.535
C14-C15: 1.514
C15-C16: 1.545
C16-C17: 1.548
C17-C18: 1.548
C18-C2: 1.534
N13:C9: 1.347
C18-C15: 1.547

angle: value (degrees)
C1-C2-C3: 113.2
C1-C2-C18: 109.5
C3-C2-C18: 110.5
C2-C3-Cl4: 110.3
C2-C3-C5: 111.1
Cl4-C3-C5: 108.0
C3-C5-C6: 110.1
C3-C5-C14: 110.3
C6-C5-C14: 108.1
C5-C6-O7: 124.9
C5-C6-O8: 111.1
O7-C6-O8: 123.9
C6-O8-C9: 120.4
O8-C9-C10: 127.4

C[C@H]1[C@H](Cl)[C@@](N)(C=O)[C@@H]1Cl

bond: length (Å)
C1-C2: 1.508
C2-C3: 1.533
C3-Cl4: 1.768
C3-C5: 1.559
C5-N6: 1.437
C5-C7: 1.516
C7=O8: 1.207
C5-C9: 1.558
C9-Cl10: 1.768
C9-C2: 1.533

angle: value (degrees)
C1-C2-C3: 119.4
C1-C2-C9: 119.4
C3-C2-C9: 85.8
C2-C3-Cl4: 117.9
C2-C3-C5: 90.4
Cl4-C3-C5: 117.7
C3-C5-N6: 115.8
C3-C5-C7: 113.6
C3-C5-C9: 84.1
N6-C5-C7: 111.4
N6-C5-C9: 115.8
C7-C5-C9: 113.7
C5-C7-O8: 122.4
C5-C9-Cl10: 117.7